**Isomers (computed, gas phase, 298.15 K)**

**C14H22F2N6O2 (±4 kJ/mol)**

{"isomer": "CC(=O)Nc1cc(NC[C@H]2CCCN(C(F)F)[C@H](NO)C2)cnn1", "delta_h_relative_to_the_lowest_isomer_listed_kj_per_mol": 10}
{"isomer": "Cc1nnnc([C@H](C)C[C@@H]2N[C@H](C(=O)O)C[C@]2(NN)C(F)F)c1C", "delta_h_relative_to_the_lowest_isomer_listed_kj_per_mol": 0}

**C11H10N2O2 (±3 kJ/mol)**

{"isomer": "N#Cc1ccc(C/C(O)=C/C(N)=O)cc1", "delta_h_relative_to_the_lowest_isomer_listed_kj_per_mol": 0}
{"isomer": "N#CC/C=C/C(=O)OCc1ccncc1", "delta_h_relative_to_the_lowest_isomer_listed_kj_per_mol": 124}
{"isomer": "C=C/N=C/C=C/c1ccc([N+](=O)[O-])cc1", "delta_h_relative_to_the_lowest_isomer_listed_kj_per_mol": 432}
{"isomer": "N#Cc1ccc(/C=C(\\O)CC(N)=O)cc1", "delta_h_relative_to_the_lowest_isomer_listed_kj_per_mol": 25}
{"isomer": "O=[N+]([O-])/C=C/C=C/C=C/c1ccncc1", "delta_h_relative_to_the_lowest_isomer_listed_kj_per_mol": 440}

**C13H16O4S (±1.2 kJ/mol)**

{"isomer": "C=C[C@H](O/C=C\\S(C)(=O)=O)c1ccc(OC)cc1", "delta_h_relative_to_the_lowest_isomer_listed_kj_per_mol": 12}
{"isomer": "C=C[C@H](O/C=C/S(C)(=O)=O)c1ccc(OC)cc1", "delta_h_relative_to_the_lowest_isomer_listed_kj_per_mol": 0}